**Calculated conformers of CC(=O)NCC(=O)/C=C\CC1CC1 (isolated molecules, atoms numbered as in the SMILES, hydrogens last, from a machine-learned potential, ±0.1 kcal/mol)**

conformer: shape, energy above the lowest (kcal/mol)
1: C1-C2-N4-C5 178°; C2-N4-C5-C6 -173°; N4-C5-C6-O7 0°; C5-C6-C8-C9 169°; C8-C9-C10-C11 107°, 0.00
2: C1-C2-N4-C5 -179°; C2-N4-C5-C6 178°; N4-C5-C6-O7 1°; C5-C6-C8-C9 -167°; C8-C9-C10-C11 -92°, 0.25
3: C1-C2-N4-C5 178°; C2-N4-C5-C6 -177°; N4-C5-C6-O7 -1°; C5-C6-C8-C9 -164°; C8-C9-C10-C11 -94°, 0.26
4: C1-C2-N4-C5 177°; C2-N4-C5-C6 -174°; N4-C5-C6-O7 0°; C5-C6-C8-C9 168°; C8-C9-C10-C11 92°, 0.27